**Enthalpies of homolysis (computed, isolated molecules, 298.15 K, ±0.5 kcal/mol)**

**CN(C)C=NC(=O)CC1CCC1**

{"bond": "C-C", "radicals_formed": "CN(C)C=N[C]=O + [CH2]C1CCC1", "enthalpy_of_homolysis_kcal_per_mol": 84.1}
{"bond": "C-C", "radicals_formed": "[CH2]C(=O)N=CN(C)C + [CH]1CCC1", "enthalpy_of_homolysis_kcal_per_mol": 85.6}
{"bond": "C-N", "radicals_formed": "[CH3] (methyl radical) + C[N]C=NC(=O)CC1CCC1", "enthalpy_of_homolysis_kcal_per_mol": 86.7}
{"bond": "C-N", "radicals_formed": "CN(C)C=[N] + O=[C]CC1CCC1", "enthalpy_of_homolysis_kcal_per_mol": 88.0}
{"bond": "C-H", "radicals_formed": "CN(C)C=NC(=O)[CH]C1CCC1 + [H] (hydrogen atom)", "enthalpy_of_homolysis_kcal_per_mol": 91.8}
{"bond": "C-H", "radicals_formed": "[CH2]N(C)C=NC(=O)CC1CCC1 + [H] (hydrogen atom)", "enthalpy_of_homolysis_kcal_per_mol": 93.3}
{"bond": "C-H", "radicals_formed": "CN(C)C=NC(=O)C[C]1CCC1 + [H] (hydrogen atom)", "enthalpy_of_homolysis_kcal_per_mol": 98.4}
{"bond": "C-N", "radicals_formed": "C[N]C + [CH]=NC(=O)CC1CCC1", "enthalpy_of_homolysis_kcal_per_mol": 98.9}
{"bond": "C-H", "radicals_formed": "CN(C)C=NC(=O)CC1C[CH]C1 + [H] (hydrogen atom)", "enthalpy_of_homolysis_kcal_per_mol": 99.9}
{"bond": "C-H", "radicals_formed": "CN(C)C=NC(=O)CC1[CH]CC1 + [H] (hydrogen atom)", "enthalpy_of_homolysis_kcal_per_mol": 100.5}
{"bond": "C-H", "radicals_formed": "CN(C)[C]=NC(=O)CC1CCC1 + [H] (hydrogen atom)", "enthalpy_of_homolysis_kcal_per_mol": 102.8}

**CC(=O)NCOCNC(C)=O**

{"bond": "C-O", "radicals_formed": "[CH2]NC(C)=O + CC(=O)NC[O]", "enthalpy_of_homolysis_kcal_per_mol": 86.0}
{"bond": "C-C", "radicals_formed": "[CH3] (methyl radical) + CC(=O)NCOCN[C]=O", "enthalpy_of_homolysis_kcal_per_mol": 90.0}
{"bond": "C-H", "radicals_formed": "CC(=O)N[CH]OCNC(C)=O + [H] (hydrogen atom)", "enthalpy_of_homolysis_kcal_per_mol": 95.9}
{"bond": "C-H", "radicals_formed": "[CH2]C(=O)NCOCNC(C)=O + [H] (hydrogen atom)", "enthalpy_of_homolysis_kcal_per_mol": 98.5}
{"bond": "C-N", "radicals_formed": "C[C]=O (acetyl radical) + CC(=O)NCOC[NH]", "enthalpy_of_homolysis_kcal_per_mol": 99.4}
{"bond": "C-N", "radicals_formed": "CC([NH])=O + [CH2]OCNC(C)=O", "enthalpy_of_homolysis_kcal_per_mol": 100.3}
{"bond": "N-H", "radicals_formed": "CC(=O)[N]COCNC(C)=O + [H] (hydrogen atom)", "enthalpy_of_homolysis_kcal_per_mol": 112.0}